## Calculated bond strengths (gas phase, 298.15 K, from a machine-learned potential, ±2 kJ/mol)

### CS(=O)C(C#N)CBr

bond: radicals formed; bond dissociation enthalpy (kJ/mol)
C-C: CS(=O)[CH]CBr + [C]#N; 467
C-H: [CH2]S(=O)C(C#N)CBr + hydrogen atom, [H]; 425
C-H: CS(=O)C(C#N)[CH]Br + hydrogen atom, [H]; 411
C-H: CS(=O)[C](C#N)CBr + hydrogen atom, [H]; 373
C-C: CS(=O)[CH]C#N + [CH2]Br; 340
C-Br: [CH2]C(C#N)S(C)=O + bromine atom, [Br]; 282
C-S: methyl radical, [CH3] + N#CC(CBr)[S]=O; 235
C-S: C[S]=O + N#C[CH]CBr; 178

### CS(=O)(=O)C1CCC(C(N)=O)C(CO)C1

N-H: CS(=O)(=O)C1CCC(C([NH])=O)C(CO)C1 + hydrogen atom, [H]; 478
O-H: CS(=O)(=O)C1CCC(C(N)=O)C(C[O])C1 + hydrogen atom, [H]; 443
C-H: [CH2]S(=O)(=O)C1CCC(C(N)=O)C(CO)C1 + hydrogen atom, [H]; 438
C-N: CS(=O)(=O)C1CCC([C]=O)C(CO)C1 + amino radical, [NH2]; 423
C-H: CS(=O)(=O)C1[CH]CC(C(N)=O)C(CO)C1 + hydrogen atom, [H]; 418
C-H: CS(=O)(=O)C1C[CH]C(C(N)=O)C(CO)C1 + hydrogen atom, [H]; 417
C-H: CS(=O)(=O)C1[CH]C(CO)C(C(N)=O)CC1 + hydrogen atom, [H]; 416
C-H: CS(=O)(=O)C1CCC(C(N)=O)[C](CO)C1 + hydrogen atom, [H]; 408
C-H: CS(=O)(=O)[C]1CCC(C(N)=O)C(CO)C1 + hydrogen atom, [H]; 405
C-O: [CH2]C1CC(S(C)(=O)=O)CCC1C(N)=O + hydroxyl radical, [OH]; 402
C-H: CS(=O)(=O)C1CCC(C(N)=O)C([CH]O)C1 + hydrogen atom, [H]; 395
C-H: CS(=O)(=O)C1CC[C](C(N)=O)C(CO)C1 + hydrogen atom, [H]; 394
C-C: CS(=O)(=O)C1CC[CH]C(CO)C1 + N[C]=O; 369
C-C: CS(=O)(=O)C1C[CH]C(C(N)=O)CC1 + [CH2]O; 368
C-S: C[S](=O)=O + NC(=O)C1CC[CH]CC1CO; 301
C-S: methyl radical, [CH3] + NC(=O)C1CCC([S](=O)=O)CC1CO; 299

### O=C1CCCCC1[N+](=O)[O-]

C-H: O=C1CC[CH]CC1[N+](=O)[O-] + hydrogen atom, [H]; 417
C-H: O=C1C[CH]CCC1[N+](=O)[O-] + hydrogen atom, [H]; 415
C-H: O=C1CCC[CH]C1[N+](=O)[O-] + hydrogen atom, [H]; 415
C-H: O=C1CCCC[C]1[N+](=O)[O-] + hydrogen atom, [H]; 393
C-H: O=C1[CH]CCCC1[N+](=O)[O-] + hydrogen atom, [H]; 382
C-N: O=C1[CH]CCCC1 + O=[N+][O-]; 210

### NC(CC1CCC1)c1ccc(F)cc1

C-F: NC(CC1CCC1)c1cc[c]cc1 + fluorine atom, [F]; 530
C-H: NC(CC1CCC1)c1c[c]c(F)cc1 + hydrogen atom, [H]; 481
C-H: NC(CC1CCC1)c1[c]cc(F)cc1 + hydrogen atom, [H]; 472
N-H: [NH]C(CC1CCC1)c1ccc(F)cc1 + hydrogen atom, [H]; 423
C-H: NC(CC1[CH]CC1)c1ccc(F)cc1 + hydrogen atom, [H]; 420
C-H: NC(CC1C[CH]C1)c1ccc(F)cc1 + hydrogen atom, [H]; 420
C-H: NC([CH]C1CCC1)c1ccc(F)cc1 + hydrogen atom, [H]; 412
C-H: NC(C[C]1CCC1)c1ccc(F)cc1 + hydrogen atom, [H]; 410
C-C: N[CH]CC1CCC1 + Fc1cc[c]cc1; 409
C-C: [CH2]C(N)c1ccc(F)cc1 + [CH]1CCC1; 383
C-H: N[C](CC1CCC1)c1ccc(F)cc1 + hydrogen atom, [H]; 342
C-N: amino radical, [NH2] + Fc1ccc([CH]CC2CCC2)cc1; 321
C-C: N[CH]c1ccc(F)cc1 + [CH2]C1CCC1; 300

### CN(C)C12CCCCCC1(N(C)c1ncsc1N)NCCC2

C-H: CN(C)C12CCCCCC1(N(C)c1n[c]sc1N)NCCC2 + hydrogen atom, [H]; 459
C-N: CN(C)C12CCCCCC1(N(C)c1[c]scn1)NCCC2 + amino radical, [NH2]; 442
C-H: CN(C)C12C[CH]CNC1(N(C)c1ncsc1N)CCCCC2 + hydrogen atom, [H]; 420
C-H: CN(C)C12CCCC[CH]C1(N(C)c1ncsc1N)NCCC2 + hydrogen atom, [H]; 408
N-H: CN(C)C12CCCCCC1(N(C)c1ncsc1N)[N]CCC2 + hydrogen atom, [H]; 408
C-H: CN(C)C12[CH]CCNC1(N(C)c1ncsc1N)CCCCC2 + hydrogen atom, [H]; 406
C-H: CN(C)C12CC[CH]CCC1(N(C)c1ncsc1N)NCCC2 + hydrogen atom, [H]; 405
C-H: CN(C)C12[CH]CCCCC1(N(C)c1ncsc1N)NCCC2 + hydrogen atom, [H]; 401
C-N: C[N]C12CCCCCC1(N(C)C)CCCN2 + Nc1[c]ncs1; 400
C-H: CN(C)C12C[CH]CCCC1(N(C)c1ncsc1N)NCCC2 + hydrogen atom, [H]; 399
C-H: CN(C)C12CCC[CH]CC1(N(C)c1ncsc1N)NCCC2 + hydrogen atom, [H]; 398
C-H: [CH2]N(c1ncsc1N)C12CCCCCC1(N(C)C)CCCN2 + hydrogen atom, [H]; 392
C-H: [CH2]N(C)C12CCCCCC1(N(C)c1ncsc1N)NCCC2 + hydrogen atom, [H]; 384
C-H: CN(C)C12CC[CH]NC1(N(C)c1ncsc1N)CCCCC2 + hydrogen atom, [H]; 381
N-H: CN(C)C12CCCCCC1(N(C)c1ncsc1[NH])NCCC2 + hydrogen atom, [H]; 339
C-N: methyl radical, [CH3] + C[N]C12CCCCCC1(N(C)c1ncsc1N)NCCC2; 292
C-N: C[N]C + CN(c1ncsc1N)C12CCCCC[C]1CCCN2; 251
C-N: CN(C)C12CCCCCC1([N]c1ncsc1N)NCCC2 + methyl radical, [CH3]; 243
C-N: CN(C)C12CCCCC[C]1NCCC2 + C[N]c1ncsc1N; 191

### O=C(NCc1ccccc1)c1cccc(S)c1

C-H: O=C(NCc1ccccc1)c1cc[c]c(S)c1 + hydrogen atom, [H]; 475
C-H: O=C(NCc1ccccc1)c1c[c]cc(S)c1 + hydrogen atom, [H]; 472
C-H: O=C(NCc1cc[c]cc1)c1cccc(S)c1 + hydrogen atom, [H]; 472
C-H: O=C(NCc1c[c]ccc1)c1cccc(S)c1 + hydrogen atom, [H]; 471
C-H: O=C(NCc1[c]cccc1)c1cccc(S)c1 + hydrogen atom, [H]; 470
C-H: O=C(NCc1ccccc1)c1[c]c(S)ccc1 + hydrogen atom, [H]; 468
C-H: O=C(NCc1ccccc1)c1[c]ccc(S)c1 + hydrogen atom, [H]; 466
N-H: O=C([N]Cc1ccccc1)c1cccc(S)c1 + hydrogen atom, [H]; 446
C-C: O=[C]NCc1ccccc1 + Sc1c[c]ccc1; 424
C-N: O=[C]c1cccc(S)c1 + [NH]Cc1ccccc1; 406
C-C: [CH2]NC(=O)c1cccc(S)c1 + phenyl radical, [c]1ccccc1; 401
C-S: O=C(NCc1ccccc1)c1c[c]ccc1 + sulfanyl radical, [SH]; 368
C-N: [NH]C(=O)c1cccc(S)c1 + benzyl radical, [CH2]c1ccccc1; 345
C-H: O=C(N[CH]c1ccccc1)c1cccc(S)c1 + hydrogen atom, [H]; 343
S-H: O=C(NCc1ccccc1)c1cccc([S])c1 + hydrogen atom, [H]; 337

### CC#CC(Cc1ccc(OC)cc1)=NC

C-C: methyl radical, [CH3] + [C]#CC(Cc1ccc(OC)cc1)=NC; 527
C-C: [C]#CC + CN=[C]Cc1ccc(OC)cc1; 521
C-H: CC#CC(Cc1[c]cc(OC)cc1)=NC + hydrogen atom, [H]; 471
C-H: CC#CC(Cc1c[c]c(OC)cc1)=NC + hydrogen atom, [H]; 470
C-O: CC#CC(Cc1cc[c]cc1)=NC + methoxy radical, C[O]; 425
C-H: [CH2]Oc1ccc(CC(C#CC)=NC)cc1 + hydrogen atom, [H]; 408
C-C: [CH2]C(C#CC)=NC + COc1cc[c]cc1; 394
C-H: [CH2]C#CC(Cc1ccc(OC)cc1)=NC + hydrogen atom, [H]; 373
C-H: CC#CC([CH]c1ccc(OC)cc1)=NC + hydrogen atom, [H]; 363
C-H: [CH2]N=C(C#CC)Cc1ccc(OC)cc1 + hydrogen atom, [H]; 355
C-N: CC#CC(=[N])Cc1ccc(OC)cc1 + methyl radical, [CH3]; 321
C-C: CC#C[C]=NC + [CH2]c1ccc(OC)cc1; 311
C-O: CC#CC(Cc1ccc([O])cc1)=NC + methyl radical, [CH3]; 266

### N#Cc1ccc(C(O)(C#N)CBr)cc1

C-C: [C]#N + N#CC(O)(CBr)c1cc[c]cc1; 556
C-H: N#Cc1[c]cc(C(O)(C#N)CBr)cc1 + hydrogen atom, [H]; 480
C-H: N#Cc1c[c]c(C(O)(C#N)CBr)cc1 + hydrogen atom, [H]; 477
O-H: N#Cc1ccc(C([O])(C#N)CBr)cc1 + hydrogen atom, [H]; 465
C-H: N#Cc1ccc(C(O)(C#N)[CH]Br)cc1 + hydrogen atom, [H]; 424
C-C: N#Cc1ccc([C](O)CBr)cc1 + [C]#N; 403
C-C: N#Cc1cc[c]cc1 + N#C[C](O)CBr; 371
C-O: N#C[C](CBr)c1ccc(C#N)cc1 + hydroxyl radical, [OH]; 315
C-Br: [CH2]C(O)(C#N)c1ccc(C#N)cc1 + bromine atom, [Br]; 300
C-C: N#C[C](O)c1ccc(C#N)cc1 + [CH2]Br; 279